## Effects of one substituent, calculated (gas phase, 298.15 K, from a machine-learned potential, ±2 kJ/mol)

### Bond dissociation enthalpy

substituent	molecule	product	bond dissociation enthalpy (kJ/mol)
trimethylsilyl	C=C(C)[SiH2]OC[Si](C)(C)C	C=C(C)[SiH2] + C[Si](C)(C)C[O]	437
silyl	C=C(C)[SiH2]OC[SiH3]	C=C(C)[SiH2] + [O]C[SiH3]	444
bromo	C=C(C)[SiH2]OCBr	C=C(C)[SiH2] + [O]CBr	472
H	C=C(C)[SiH2]OC	C=C(C)[SiH2] + C[O]	474
carbamoyl	C=C(C)[SiH2]OCC(N)=O	C=C(C)[SiH2] + NC(=O)C[O]	477
propynyl	C=C(C)[SiH2]OCC#CC	C=C(C)[SiH2] + CC#CC[O]	479
phenyl	C=C(C)[SiH2]OCc1ccccc1	C=C(C)[SiH2] + [O]Cc1ccccc1	480
4-chlorophenyl	C=C(C)[SiH2]OCc1ccc(Cl)cc1	C=C(C)[SiH2] + [O]Cc1ccc(Cl)cc1	480
trifluoromethyl	C=C(C)[SiH2]OCC(F)(F)F	C=C(C)[SiH2] + [O]CC(F)(F)F	482

substituent	molecule	product	bond dissociation enthalpy (kJ/mol)
hydroxy	O=C(NC(O)O)c1ccccc1	O=C(NC(O)O)c1[c]cccc1 + [H]	464
acetoxy	CC(=O)OC(O)NC(=O)c1ccccc1	CC(=O)OC(O)NC(=O)c1[c]cccc1 + [H]	465
amino	NC(O)NC(=O)c1ccccc1	NC(O)NC(=O)c1[c]cccc1 + [H]	465
nitro	O=C(NC(O)[N+](=O)[O-])c1ccccc1	O=C(NC(O)[N+](=O)[O-])c1[c]cccc1 + [H]	465
methyl	CC(O)NC(=O)c1ccccc1	CC(O)NC(=O)c1[c]cccc1 + [H]	465
mercapto	O=C(NC(O)S)c1ccccc1	O=C(NC(O)S)c1[c]cccc1 + [H]	465
phenyl	O=C(NC(O)c1ccccc1)c1ccccc1	O=C(NC(O)c1ccccc1)c1[c]cccc1 + [H]	465
formyl	O=CC(O)NC(=O)c1ccccc1	O=CC(O)NC(=O)c1[c]cccc1 + [H]	466
cyano	N#CC(O)NC(=O)c1ccccc1	N#CC(O)NC(=O)c1[c]cccc1 + [H]	467
methoxycarbonyl	COC(=O)C(O)NC(=O)c1ccccc1	COC(=O)C(O)NC(=O)c1[c]cccc1 + [H]	467
aminomethyl	NCC(O)NC(=O)c1ccccc1	NCC(O)NC(=O)c1[c]cccc1 + [H]	467
cyclopropyl	O=C(NC(O)C1CC1)c1ccccc1	O=C(NC(O)C1CC1)c1[c]cccc1 + [H]	475

### Proton affinity

substituent	molecule	product	proton affinity (kJ/mol)
fluoro	C#CCCSCF	C#CCC[SH+]CF	804
trifluoromethoxy	C#CCCSCOC(F)(F)F	C#CCC[SH+]COC(F)(F)F	804
ethynyl	C#CCCSCC#C	C#CCC[SH+]CC#C	840
H	C#CCCSC	C#CCC[SH+]C	850
2-oxopropyl	C#CCCSCCC(C)=O	C#CCC[SH+]CCC(C)=O	856
propynyl	C#CCCSCC#CC	C#CCC[SH+]CC#CC	857
cyclopropyl	C#CCCSCC1CC1	C#CCC[SH+]CC1CC1	866